**Conformers of N#C/C=C\C=C\C=O (computed, isolated molecules, atoms numbered as in the SMILES, hydrogens last, from a machine-learned potential, ±0.4 kJ/mol)**

| conformer | shape | ΔE (kJ/mol) |
| --- | --- | --- |
| 1 | C3-C4-C5-C6 180°; C5-C6-C7-O8 180° | 0.00 |
| 2 | C3-C4-C5-C6 180°; C5-C6-C7-O8 0° | 9.41 |
| 3 | C3-C4-C5-C6 -19°; C5-C6-C7-O8 179° | 15.93 |